Molecules relaxed and distorted: calculated positions (Å); atoms in the order of the SMILES, hydrogens last

O=C(COC(F)(F)F)OCOC(F)(F)F

0.160 eV higher:
atom x y z
O1 1.542 -0.153 -0.484
C2 0.547 0.117 0.137
C3 0.303 1.381 0.929
O4 1.483 2.167 1.049
C5 2.173 1.910 2.186
F6 2.455 0.597 2.307
F7 1.530 2.299 3.285
F8 3.314 2.565 2.101
O9 -0.592 -0.620 0.094
C10 -0.592 -1.740 -0.702
O11 -0.872 -1.404 -2.035
C12 -2.136 -1.391 -2.427
F13 -2.889 -0.577 -1.706
F14 -2.670 -2.604 -2.311
F15 -2.210 -1.050 -3.679
H16 -0.105 1.104 1.864
H17 -0.417 2.004 0.413
H18 -1.343 -2.415 -0.321
H19 0.412 -2.229 -0.703

Relaxed:
atom x y z
O1 1.544 -0.165 -0.460
C2 0.539 0.133 0.106
C3 0.299 1.382 0.924
O4 1.480 2.148 1.055
C5 2.196 1.899 2.165
F6 2.459 0.600 2.325
F7 1.552 2.291 3.271
F8 3.328 2.561 2.084
O9 -0.607 -0.600 0.103
C10 -0.576 -1.750 -0.713
O11 -0.836 -1.413 -2.060
C12 -2.136 -1.399 -2.416
F13 -2.862 -0.562 -1.673
F14 -2.699 -2.605 -2.296
F15 -2.210 -1.023 -3.675
H16 -0.124 1.115 1.891
H17 -0.424 2.001 0.398
H18 -1.335 -2.419 -0.323
H19 0.412 -2.192 -0.705

C=C(C)/C=C\C=C/C(C)(C)C

Relaxed:
atom x y z
C1 4.068 -1.782 1.309
C2 2.793 -1.694 0.893
C3 2.031 -2.941 0.550
C4 2.201 -0.361 0.793
C5 0.980 0.058 0.387
C6 -0.148 -0.720 -0.090
C7 -1.340 -0.244 -0.502
C8 -1.842 1.186 -0.590
C9 -3.270 1.147 -1.138
C10 -1.883 1.842 0.794
C11 -0.987 2.020 -1.551
H12 4.564 -2.739 1.401
H13 4.637 -0.898 1.564
H14 2.655 -3.817 0.716
H15 1.717 -2.939 -0.494
H16 1.136 -3.037 1.164
H17 2.881 0.427 1.101
H18 0.835 1.129 0.423
H19 -0.035 -1.791 -0.124
H20 -2.057 -0.994 -0.822
H21 -3.295 0.694 -2.130
H22 -3.922 0.569 -0.481
H23 -3.675 2.157 -1.215
H24 -2.316 2.841 0.720
H25 -2.499 1.255 1.476
H26 -0.893 1.934 1.236
H27 0.044 2.102 -1.217
H28 -0.981 1.570 -2.544
H29 -1.400 3.027 -1.634

2.991 eV higher:
atom x y z
C1 4.021 -1.765 1.186
C2 2.865 -1.725 0.860
C3 2.009 -2.913 0.457
C4 2.258 -0.276 0.780
C5 0.986 0.072 0.332
C6 -0.198 -0.745 -0.074
C7 -1.369 -0.294 -0.545
C8 -1.832 1.237 -0.629
C9 -3.254 1.172 -1.136
C10 -1.923 1.813 0.801
C11 -1.075 2.083 -1.539
H12 4.598 -2.725 1.361
H13 4.629 -0.926 1.577
H14 2.609 -3.814 0.714
H15 1.705 -2.987 -0.534
H16 1.171 -3.076 1.154
H17 2.791 0.421 1.109
H18 0.799 1.156 0.382
H19 -0.018 -1.782 -0.091
H20 -2.084 -0.949 -0.854
H21 -3.326 0.659 -2.171
H22 -3.922 0.592 -0.541
H23 -3.707 2.120 -1.259
H24 -2.330 2.884 0.671
H25 -2.394 1.217 1.445
H26 -0.867 1.993 1.216
H27 0.065 2.142 -1.264
H28 -0.985 1.552 -2.546
H29 -1.308 3.045 -1.560

O=C(COc1ccccc1)SC[N+](=O)[O-]

Relaxed:
atom x y z
O1 2.041 2.219 -0.572
C2 1.155 1.790 0.116
C3 -0.295 2.204 -0.063
O4 -1.194 1.415 0.670
C5 -1.589 0.222 0.107
C6 -2.682 -0.387 0.716
C7 -3.148 -1.599 0.231
C8 -2.527 -2.208 -0.858
C9 -1.434 -1.594 -1.451
C10 -0.953 -0.377 -0.974
S11 1.407 0.656 1.474
C12 3.152 0.438 1.237
N13 3.498 -0.608 0.202
O14 4.630 -1.055 0.286
O15 2.674 -0.901 -0.640
H16 -0.519 2.212 -1.130
H17 -0.385 3.219 0.321
H18 -3.151 0.104 1.556
H19 -3.998 -2.068 0.704
H20 -2.891 -3.153 -1.233
H21 -0.934 -2.062 -2.286
H22 -0.080 0.061 -1.436
H23 3.619 0.115 2.160
H24 3.603 1.358 0.868

2.105 eV higher:
atom x y z
O1 2.014 2.211 -0.603
C2 1.135 1.784 0.104
C3 -0.323 2.226 0.027
O4 -1.176 1.307 0.706
C5 -1.552 0.125 0.090
C6 -2.723 -0.425 0.741
C7 -3.178 -1.512 0.276
C8 -2.594 -2.204 -0.872
C9 -1.445 -1.550 -1.367
C10 -0.970 -0.404 -0.987
S11 1.362 0.646 1.545
C12 3.105 0.448 1.269
N13 3.499 -0.586 0.285
O14 4.608 -1.057 0.231
O15 2.661 -0.939 -0.644
H16 -0.511 2.237 -1.116
H17 -0.329 3.180 0.372
H18 -3.206 0.070 1.572
H19 -3.979 -2.132 0.624
H20 -2.851 -3.119 -1.317
H21 -0.965 -1.978 -2.315
H22 -0.111 0.061 -1.479
H23 3.643 0.049 2.165
H24 3.568 1.364 0.805

COc1ccc(CC#N)cc1

Relaxed:
atom x y z
C1 1.210 -3.334 -0.109
O2 0.500 -2.530 -1.031
C3 0.199 -1.266 -0.639
C4 -0.518 -0.500 -1.563
C5 -0.872 0.799 -1.255
C6 -0.524 1.368 -0.026
C7 -0.939 2.797 0.250
C8 -0.559 3.269 1.580
N9 -0.254 3.632 2.634
C10 0.186 0.601 0.883
C11 0.552 -0.714 0.587
H12 1.351 -4.294 -0.595
H13 2.184 -2.899 0.125
H14 0.643 -3.471 0.813
H15 -0.785 -0.945 -2.510
H16 -1.429 1.381 -1.979
H17 -2.021 2.900 0.155
H18 -0.491 3.469 -0.483
H19 0.465 1.019 1.841
H20 1.104 -1.282 1.318

0.381 eV higher:
atom x y z
C1 1.213 -3.322 -0.139
O2 0.518 -2.526 -1.012
C3 0.227 -1.222 -0.676
C4 -0.536 -0.528 -1.543
C5 -0.887 0.774 -1.250
C6 -0.519 1.394 -0.046
C7 -0.905 2.804 0.224
C8 -0.551 3.309 1.601
N9 -0.233 3.632 2.654
C10 0.188 0.623 0.888
C11 0.533 -0.690 0.585
H12 1.360 -4.336 -0.612
H13 2.202 -2.899 0.159
H14 0.686 -3.475 0.849
H15 -0.813 -0.947 -2.467
H16 -1.409 1.417 -1.981
H17 -2.022 2.892 0.131
H18 -0.489 3.458 -0.484
H19 0.486 1.000 1.843
H20 1.115 -1.277 1.288